# Effects of one substituent (calculated, gas phase, 298.15 K, ±0.5 kcal/mol)

## Bond dissociation enthalpy

substituent	molecule	product	bond dissociation enthalpy (kcal/mol)
methylsulfonyl	CS(=O)(=O)CC(N)CCl	CS(=O)(=O)CC(N)[CH]Cl + [H]	98.1
methoxy	COCC(N)CCl	COCC(N)[CH]Cl + [H]	98.2
hydroxymethyl	NC(CCl)CCO	NC([CH]Cl)CCO + [H]	98.3
vinyl	C=CCC(N)CCl	C=CCC(N)[CH]Cl + [H]	98.4
ethyl	CCCC(N)CCl	CCCC(N)[CH]Cl + [H]	98.5
chloro	NC(CCl)CCl	NC([CH]Cl)CCl + [H]	98.5
phenyl	NC(CCl)Cc1ccccc1	NC([CH]Cl)Cc1ccccc1 + [H]	98.6
mercapto	NC(CS)CCl	NC([CH]Cl)CS + [H]	98.6
acetoxy	CC(=O)OCC(N)CCl	CC(=O)OCC(N)[CH]Cl + [H]	98.6
cyclopropyl	NC(CCl)CC1CC1	NC([CH]Cl)CC1CC1 + [H]	98.7
aminomethyl	NCCC(N)CCl	NCCC(N)[CH]Cl + [H]	98.8
amino	NCC(N)CCl	NCC(N)[CH]Cl + [H]	99.0

## Proton affinity

substituent	molecule	product	proton affinity (kcal/mol)
trifluoromethyl	O=C(CP(=O)(O)O)NCC(F)(F)F	O=P(O)(O)CC(=[OH+])NCC(F)(F)F	210.7
chloro	O=C(CP(=O)(O)O)NCCl	O=P(O)(O)CC(=[OH+])NCCl	211.1
methylthio	CSCNC(=O)CP(=O)(O)O	CSCNC(=[OH+])CP(=O)(O)O	215.7
H	CNC(=O)CP(=O)(O)O	CNC(=[OH+])CP(=O)(O)O	216.9
methyl	CCNC(=O)CP(=O)(O)O	CCNC(=[OH+])CP(=O)(O)O	218.0
ethyl	CCCNC(=O)CP(=O)(O)O	CCCNC(=[OH+])CP(=O)(O)O	218.2
tert-butyl	CC(C)(C)CNC(=O)CP(=O)(O)O	CC(C)(C)CNC(=[OH+])CP(=O)(O)O	218.9

substituent	molecule	product	proton affinity (kcal/mol)
cyano	N#CCOC(=O)NCF	N#CCOC(=[OH+])NCF	189.0
fluoro	O=C(NCF)OCF	[OH+]=C(NCF)OCF	192.2
chloro	O=C(NCF)OCCl	[OH+]=C(NCF)OCCl	196.2
ethynyl	C#CCOC(=O)NCF	C#CCOC(=[OH+])NCF	199.6
methyl	CCOC(=O)NCF	CCOC(=[OH+])NCF	200.3
methylsulfonyl	CS(=O)(=O)COC(=O)NCF	CS(=O)(=O)COC(=[OH+])NCF	200.8
formyl	O=CCOC(=O)NCF	O=CCOC(=[OH+])NCF	201.9
vinyl	C=CCOC(=O)NCF	C=CCOC(=[OH+])NCF	202.4
tert-butyl	CC(C)(C)COC(=O)NCF	CC(C)(C)COC(=[OH+])NCF	202.5
cyclopropyl	O=C(NCF)OCC1CC1	[OH+]=C(NCF)OCC1CC1	204.5
amino	NCOC(=O)NCF	NCOC(=[OH+])NCF	207.7
hydroxymethyl	O=C(NCF)OCCO	OCCOC(=[OH+])NCF	211.5